Calculated conformers of O=C(C[C@H]1COCCC[C@H]1O)[C@H]1CCO[C@H]2CCC[C@H]2C1 (gas phase, atoms numbered as in the SMILES, hydrogens last, ±0.4 kJ/mol):

conformer	shape	ΔE (kJ/mol)
1	O1-C2-C3-C4 -51°; C2-C3-C4-C5 156°; C9-C10-O11-H34 -68°; O1-C2-C12-C13 -101°	0.00
2	O1-C2-C3-C4 45°; C2-C3-C4-C5 -78°; C9-C10-O11-H34 -55°; O1-C2-C12-C13 -16°	1.76
3	O1-C2-C3-C4 13°; C2-C3-C4-C5 72°; C9-C10-O11-H34 -53°; O1-C2-C12-C13 116°	2.55
4	O1-C2-C3-C4 -62°; C2-C3-C4-C5 176°; C9-C10-O11-H34 52°; O1-C2-C12-C13 -106°	3.69
5	O1-C2-C3-C4 17°; C2-C3-C4-C5 64°; C9-C10-O11-H34 -66°; O1-C2-C12-C13 -13°	5.20